Bond dissociation enthalpies, calculated (gas phase, 298.15 K, ±0.02 eV)

**CNC(=O)OCCO**

bond: radicals formed; bond dissociation enthalpy (eV)
C-N: [CH3] + [NH]C(=O)OCCO; 4.169
C-N: C[NH] + O=[C]OCCO; 4.450
C-O: CN[C]=O + [O]CCO; 4.339
C-O: CNC([O])=O + [CH2]CO; 3.953
C-C: [CH2]OC(=O)NC + [CH2]O; 3.813
C-O: [CH2]COC(=O)NC + [OH]; 4.194
C-H: [CH2]NC(=O)OCCO + [H]; 4.093
N-H: C[N]C(=O)OCCO + [H]; 4.717
C-H: CNC(=O)O[CH]CO + [H]; 4.322
C-H: CNC(=O)OC[CH]O + [H]; 3.954
O-H: CNC(=O)OCC[O] + [H]; 4.649

**NC(=O)C1CNC1=O**

C-N: [NH2] + O=[C]C1CNC1=O; 4.478
C-C: N[C]=O + O=C1[CH]CN1; 3.909
N-H: [NH]C(=O)C1CNC1=O + [H]; 5.000
C-H: NC(=O)[C]1CNC1=O + [H]; 4.190
C-H: NC(=O)C1[CH]NC1=O + [H]; 4.330
N-H: NC(=O)C1C[N]C1=O + [H]; 4.741

**CC(=CCN)N(C)C**

C-C: [CH3] + CN(C)[C]=CCN; 4.091
C-C: [CH]=C(C)N(C)C + [CH2]N; 3.989
C-N: [CH2]C=C(C)N(C)C + [NH2]; 2.947
C-N: C[C]=CCN + C[N]C; 3.897
C-N: C[N]C(C)=CCN + [CH3]; 2.817
C-H: [CH2]C(=CCN)N(C)C + [H]; 3.851
C-H: CC(=[C]CN)N(C)C + [H]; 4.691
C-H: CC(=C[CH]N)N(C)C + [H]; 3.367
N-H: CC(=CC[NH])N(C)C + [H]; 4.336
C-H: [CH2]N(C)C(C)=CCN + [H]; 3.908

**C=CC1CC1C1CO1**

C-C: [CH]=C + [CH]1CC1C1CO1; 4.798
C-C: C=CC1[CH]C1 + [CH]1CO1; 4.552
C-H: [CH]=CC1CC1C1CO1 + [H]; 4.831
C-H: C=[C]C1CC1C1CO1 + [H]; 4.637
C-H: C=C[C]1CC1C1CO1 + [H]; 4.162
C-H: C=CC1[CH]C1C1CO1 + [H]; 4.769
C-H: C=CC1C[C]1C1CO1 + [H]; 4.548
C-H: C=CC1CC1[C]1CO1 + [H]; 4.420
C-H: C=CC1CC1C1[CH]O1 + [H]; 4.521

**CC(=O)C=NCN(C)C**

C-C: [CH3] + CN(C)CN=C[C]=O; 3.800
C-C: C[C]=O + [CH]=NCN(C)C; 3.575
C-N: CC(=O)C=[N] + [CH2]N(C)C; 3.014
C-N: [CH2]N=CC(C)=O + C[N]C; 2.869
C-N: C[N]CN=CC(C)=O + [CH3]; 3.509
C-H: [CH2]C(=O)C=NCN(C)C + [H]; 4.150
C-H: CC(=O)[C]=NCN(C)C + [H]; 4.160
C-H: CC(=O)C=N[CH]N(C)C + [H]; 2.952
C-H: [CH2]N(C)CN=CC(C)=O + [H]; 4.051

**CC(=O)c1cnns1**

C-C: [CH3] + O=[C]c1cnns1; 3.764
C-C: C[C]=O + [c]1cnns1; 4.410
C-H: [CH2]C(=O)c1cnns1 + [H]; 4.182
C-H: CC(=O)c1[c]nns1 + [H]; 5.035